Electron affinities of radicals (calculated, isolated molecules, 298.15 K, ±2 kJ/mol):

radical: anion; electron affinity (kJ/mol)
CN(C)CC=C[S]: CN(C)CC=C[S-]; 218
[CH2]C(=O)CCNC(=O)CCl: [CH2-]C(=O)CCNC(=O)CCl; 241
CC(=O)[CH]CNC(=O)CCl: CC(=O)[CH-]CNC(=O)CCl; 234
CC(=O)CC[N]C(=O)CCl: CC(=O)CC[N-]C(=O)CCl; 321
CC(=O)CCNC(=O)[CH]Cl: CC(=O)CCNC(=O)[CH-]Cl; 183
[NH]CN1C=CC=CC1: [NH-]CN1C=CC=CC1; 137
[O]C(=O)C(Cc1ccncc1)c1ccco1: O=C([O-])C(Cc1ccncc1)c1ccco1; 377
O=C(O)[C](Cc1ccncc1)c1ccco1: O=C(O)[C-](Cc1ccncc1)c1ccco1; 202
[CH2]C(=O)Oc1ccncc1C=C: C=Cc1cnccc1OC([CH2-])=O; 246
[O]C(=O)C1(F)CCCC1: O=C([O-])C1(F)CCCC1; 355
COc1cccc2cc([O])[nH]c12: COc1cccc2cc([O-])[nH]c12; 196
COc1cccc2c1[N]C(O)=C2: COc1cccc2cc(O)[n-]c12; 228
O=[N+]([O-])C1=C[N]C=N1: O=[N+]([O-])c1c[n-]cn1; 367